Vibrations, calculated (gas phase, harmonic)

O=C(O)C[C@H]1CSC[C@](NC(=O)c2ccccc2)(C(F)F)[C@H](Cl)C1, C16H18ClF2NO3S

Harmonic vibrations (cm^-1): 18, 30, 36, 40, 54, 68, 76, 94, 115, 132, 134, 151, 169, 178, 195, 204, 237, 250, 293, 307, 317, 331, 362, 387, 405, 407, 424, 455, 472, 485, 495, 537, 560, 583, 610, 624, 639, 662, 665, 692, 700, 702, 720, 744, 786, 811, 829, 855, 862, 868, 887, 904, 913, 926, 947, 996, 1004, 1014, 1017, 1031, 1048, 1062, 1101, 1104, 1111, 1126, 1151, 1158, 1162, 1176, 1182, 1196, 1206, 1208, 1240, 1257, 1276, 1294, 1298, 1302, 1321, 1329, 1334, 1349, 1358, 1373, 1386, 1392, 1405, 1422, 1430, 1460, 1463, 1478, 1480, 1483, 1523, 1559, 1629, 1652, 1722, 1815, 3038, 3045, 3062, 3073, 3077, 3081, 3090, 3109, 3128, 3144, 3156, 3166, 3188, 3199, 3208, 3216, 3610, 3769
Zero-point energy: 860 kJ/mol
Entropy at 298.15 K (vibrations below 60 cm^-1 counted as 60): 666.4 J/(mol K)
Rotational constants (GHz): 0.238, 0.153, 0.108

O=C(O)C[C@H]1CSC[C@@](NC(=O)c2ccccc2)(C(F)F)[C@@H](Cl)C1, C16H18ClF2NO3S

Harmonic vibrations (cm^-1): 18, 28, 33, 45, 58, 61, 69, 82, 112, 117, 140, 159, 169, 180, 189, 217, 249, 265, 279, 294, 301, 316, 324, 380, 399, 410, 420, 436, 471, 509, 518, 527, 542, 567, 604, 625, 638, 650, 660, 694, 701, 719, 724, 754, 782, 806, 826, 846, 863, 882, 892, 901, 908, 929, 948, 995, 1013, 1017, 1028, 1040, 1055, 1076, 1098, 1103, 1112, 1126, 1139, 1158, 1164, 1175, 1178, 1195, 1201, 1210, 1232, 1259, 1274, 1296, 1298, 1308, 1309, 1330, 1332, 1337, 1353, 1370, 1390, 1393, 1402, 1421, 1429, 1457, 1462, 1465, 1481, 1501, 1526, 1557, 1630, 1651, 1747, 1817, 3024, 3043, 3048, 3068, 3083, 3088, 3107, 3112, 3120, 3128, 3166, 3175, 3186, 3197, 3207, 3214, 3608, 3768
Zero-point energy: 859 kJ/mol
Entropy at 298.15 K (vibrations below 60 cm^-1 counted as 60): 671.5 J/(mol K)
Rotational constants (GHz): 0.346, 0.105, 0.099

O=C(O)CCC(F)(F)[C@H](S)c1conn1, C7H8F2N2O3S

Harmonic vibrations (cm^-1): 31, 37, 41, 51, 80, 98, 161, 172, 212, 237, 267, 300, 313, 336, 381, 417, 483, 520, 545, 620, 628, 632, 663, 683, 710, 726, 791, 828, 847, 884, 949, 968, 974, 976, 1038, 1065, 1080, 1147, 1153, 1190, 1208, 1241, 1259, 1264, 1296, 1314, 1335, 1369, 1408, 1440, 1444, 1474, 1480, 1628, 1819, 2706, 3068, 3083, 3091, 3126, 3148, 3289, 3768
Zero-point energy: 416 kJ/mol
Entropy at 298.15 K (vibrations below 60 cm^-1 counted as 60): 513.4 J/(mol K)
Rotational constants (GHz): 0.956, 0.313, 0.271

O=C(O)CCOC1(OC(F)(F)F)CCCCCCC1, C12H19F3O4

Harmonic vibrations (cm^-1): 24, 27, 30, 58, 65, 88, 111, 120, 161, 168, 181, 214, 229, 254, 269, 285, 327, 346, 366, 378, 430, 437, 472, 495, 526, 528, 532, 595, 612, 646, 647, 657, 700, 742, 778, 790, 818, 822, 848, 871, 893, 899, 930, 970, 1004, 1018, 1022, 1049, 1081, 1101, 1111, 1119, 1134, 1142, 1156, 1174, 1175, 1182, 1194, 1229, 1238, 1248, 1278, 1282, 1299, 1299, 1308, 1324, 1335, 1349, 1374, 1388, 1390, 1394, 1398, 1400, 1413, 1428, 1453, 1474, 1482, 1489, 1492, 1495, 1500, 1514, 1526, 1531, 1814, 3014, 3023, 3032, 3044, 3045, 3050, 3064, 3066, 3069, 3071, 3076, 3079, 3090, 3092, 3098, 3112, 3120, 3145, 3769
Zero-point energy: 827 kJ/mol
Entropy at 298.15 K (vibrations below 60 cm^-1 counted as 60): 586.9 J/(mol K)
Rotational constants (GHz): 0.487, 0.226, 0.186

O=C(O)CCOc1cncc2c[nH]cc12, C10H10N2O3

Harmonic vibrations (cm^-1): 30, 34, 37, 101, 131, 184, 222, 268, 286, 291, 323, 467, 487, 538, 555, 577, 586, 609, 624, 632, 653, 672, 682, 725, 760, 780, 834, 858, 860, 908, 923, 926, 1028, 1051, 1082, 1101, 1129, 1135, 1178, 1185, 1239, 1246, 1287, 1297, 1321, 1330, 1381, 1410, 1418, 1436, 1451, 1464, 1486, 1500, 1515, 1553, 1594, 1673, 1826, 3034, 3066, 3088, 3132, 3157, 3212, 3276, 3288, 3673, 3769
Zero-point energy: 512 kJ/mol
Entropy at 298.15 K (vibrations below 60 cm^-1 counted as 60): 470.1 J/(mol K)
Rotational constants (GHz): 1.187, 0.328, 0.275

O=C(O)CCOc1cnsc1NCc1cccnn1, C11H12N4O3S

Harmonic vibrations (cm^-1): 26, 38, 64, 74, 79, 99, 114, 122, 127, 151, 226, 230, 269, 295, 352, 370, 386, 425, 445, 458, 498, 546, 565, 606, 623, 649, 694, 708, 739, 752, 774, 780, 797, 824, 845, 866, 891, 901, 965, 974, 987, 1011, 1016, 1021, 1047, 1067, 1080, 1095, 1115, 1132, 1185, 1205, 1213, 1230, 1252, 1265, 1285, 1296, 1308, 1365, 1377, 1384, 1411, 1440, 1451, 1467, 1475, 1481, 1502, 1517, 1521, 1607, 1613, 1636, 1786, 3018, 3042, 3075, 3079, 3098, 3149, 3196, 3197, 3204, 3219, 3253, 3496
Zero-point energy: 617 kJ/mol
Entropy at 298.15 K (vibrations below 60 cm^-1 counted as 60): 555.5 J/(mol K)
Rotational constants (GHz): 0.548, 0.259, 0.190